Calculated conformers (gas phase, atoms numbered as in the SMILES, hydrogens last, from a machine-learned potential, ±0.4 kJ/mol)

COC[C@@](C)(F)c1cc(NO)cc(C(=O)OC)c1

conformer: shape, ΔE (kJ/mol)
- 1: C1-O2-C3-C4 -177°; O2-C3-C4-C5 -49°; C3-C4-C7-C8 -108°; C8-C9-N10-O11 -157°; C9-N10-O11-H29 -121°, 0.0
- 2: C1-O2-C3-C4 176°; O2-C3-C4-C5 58°; C3-C4-C7-C8 -108°; C8-C9-N10-O11 -155°; C9-N10-O11-H29 -120°, 0.1
- 3: C1-O2-C3-C4 175°; O2-C3-C4-C5 58°; C3-C4-C7-C8 -108°; C8-C9-N10-O11 155°; C9-N10-O11-H29 122°, 0.2
- 4: C1-O2-C3-C4 176°; O2-C3-C4-C5 56°; C3-C4-C7-C8 68°; C8-C9-N10-O11 -30°; C9-N10-O11-H29 123°, 0.2
- 5: C1-O2-C3-C4 -175°; O2-C3-C4-C5 -49°; C3-C4-C7-C8 69°; C8-C9-N10-O11 -27°; C9-N10-O11-H29 124°, 0.5

Cc1cccc(CC(=O)c2ccc3c(c2)CCC3)c1

- 1: C5-C6-C7-C8 135°; C6-C7-C8-O9 103°; C7-C8-C10-C11 2°, 0.0
- 2: C5-C6-C7-C8 136°; C6-C7-C8-O9 102°; C7-C8-C10-C11 3°, 0.0
- 3: C5-C6-C7-C8 135°; C6-C7-C8-O9 103°; C7-C8-C10-C11 -177°, 0.1
- 4: C5-C6-C7-C8 135°; C6-C7-C8-O9 101°; C7-C8-C10-C11 -174°, 0.1
- 5: C5-C6-C7-C8 -47°; C6-C7-C8-O9 103°; C7-C8-C10-C11 5°, 0.4

NC(=O)c1cc(-c2ccc(F)cc2)n[nH]1

- 1: H16-N1-C2-O3 2°; N1-C2-C4-C5 0°; C5-C6-C7-C8 -180°, 0.0
- 2: H16-N1-C2-O3 -150°; N1-C2-C4-C5 -159°; C5-C6-C7-C8 175°, 16.6